Conformers, computed (isolated molecules, atoms numbered as in the SMILES, hydrogens last, machine-learned potential, ±0.4 kJ/mol):

CC(=O)OC1CCN(C(F)(F)F)CC1

conformer,shape,ΔE (kJ/mol)
1,C1-C2-O4-C5 -180°; C2-O4-C5-C6 158°; C7-N8-C9-F10 56°; O4 on C5 equatorial; C9 on N8 equatorial,0.00
2,C1-C2-O4-C5 -179°; C2-O4-C5-C6 -82°; C7-N8-C9-F10 68°; O4 on C5 axial; C9 on N8 axial,6.90
3,C1-C2-O4-C5 180°; C2-O4-C5-C6 -64°; C7-N8-C9-F10 176°; O4 on C5 equatorial; C9 on N8 equatorial,12.78
4,C1-C2-O4-C5 179°; C2-O4-C5-C6 -76°; C7-N8-C9-F10 71°,24.16
5,C1-C2-O4-C5 180°; C2-O4-C5-C6 -76°; C7-N8-C9-F10 58°,24.53

NC(=O)c1cc(C(=O)O)cc(S)n1

conformer,shape,ΔE (kJ/mol)
1,H14-N1-C2-O3 179°; N1-C2-C4-C5 -180°; C5-C6-C7-O8 179°; C6-C7-O9-H17 180°; C10-C11-S12-H19 -180°,0.00
2,H14-N1-C2-O3 1°; N1-C2-C4-C5 180°; C5-C6-C7-O8 179°; C6-C7-O9-H17 -180°; C10-C11-S12-H19 0°,1.08
3,H14-N1-C2-O3 -180°; N1-C2-C4-C5 180°; C5-C6-C7-O8 0°; C6-C7-O9-H17 180°; C10-C11-S12-H19 179°,1.79
4,H14-N1-C2-O3 0°; N1-C2-C4-C5 180°; C5-C6-C7-O8 -1°; C6-C7-O9-H17 180°; C10-C11-S12-H19 0°,3.51
5,H14-N1-C2-O3 0°; N1-C2-C4-C5 -180°; C5-C6-C7-O8 167°; C6-C7-O9-H17 -3°; C10-C11-S12-H19 179°,22.17

19
NC(=O)c1cc(C(=O)O)cc(S)n1 conformer 1, 0.00 kJ/mol
N 1.6808 1.0896 2.6940
C 1.8558 0.8583 1.3778
O 2.8980 1.0425 0.7770
C 0.6325 0.3353 0.6708
C 0.7153 0.0615 -0.6853
C -0.4292 -0.4200 -1.3143
C -0.4652 -0.7497 -2.7679
O -1.4344 -1.1765 -3.3387
O 0.7086 -0.5176 -3.3767
C -1.5880 -0.6056 -0.5782
C -1.5623 -0.2966 0.7836
S -3.0326 -0.5283 1.7213
N -0.4772 0.1648 1.4006
H 0.7840 0.9200 3.1100
H 2.4491 1.4487 3.2277
H 1.6441 0.2251 -1.2073
H 0.5878 -0.7620 -4.3029
H -2.4808 -0.9793 -1.0584
H -2.4864 -0.1102 2.8668

19
NC(=O)c1cc(C(=O)O)cc(S)n1 conformer 2, 1.08 kJ/mol
N -3.2679 -0.1908 -1.1786
C -2.2128 -0.9836 -0.9085
O -2.1964 -2.1914 -1.0584
C -1.0045 -0.2482 -0.3895
C 0.1367 -0.9726 -0.0793
C 1.2343 -0.2643 0.3990
C 2.5164 -0.9284 0.7706
O 3.4863 -0.3424 1.1755
O 2.4727 -2.2596 0.6059
C 1.1544 1.1123 0.5450
C -0.0426 1.7422 0.2022
S -0.2871 3.4795 0.3306
N -1.1021 1.0782 -0.2544
H -4.1137 -0.6089 -1.5161
H -3.1969 0.7971 -1.0162
H 0.1447 -2.0421 -0.2136
H 3.3378 -2.5961 0.8715
H 2.0068 1.6618 0.9157
H 0.9340 3.7572 0.7985

19
NC(=O)c1cc(C(=O)O)cc(S)n1 conformer 3, 1.79 kJ/mol
N -2.3989 -2.0523 1.3127
C -1.1017 -1.7446 1.5145
O -0.4013 -2.2386 2.3779
C -0.5554 -0.7091 0.5661
C 0.7672 -0.3209 0.6899
C 1.2445 0.6398 -0.1976
C 2.6655 1.0750 -0.0817
O 3.4368 0.6531 0.7372
O 2.9981 2.0011 -1.0003
C 0.3956 1.1658 -1.1579
C -0.9237 0.7026 -1.1949
S -2.0056 1.3711 -2.4112
N -1.3942 -0.2137 -0.3556
H -2.9054 -1.5984 0.5757
H -2.8323 -2.7325 1.9072
H 1.3952 -0.7543 1.4526
H 3.9255 2.2165 -0.8413
H 0.7409 1.9111 -1.8580
H -3.0507 0.6283 -2.0351

19
NC(=O)c1cc(C(=O)O)cc(S)n1 conformer 4, 3.51 kJ/mol
N 2.8321 -0.2466 2.1113
C 2.5539 -0.0720 0.8042
O 3.3890 0.0583 -0.0711
C 1.0815 -0.0495 0.4845
C 0.6815 0.1246 -0.8299
C -0.6851 0.1379 -1.0912
C -1.1407 0.3245 -2.4981
O -0.4031 0.4772 -3.4339
O -2.4826 0.3059 -2.6130
C -1.5863 -0.0195 -0.0487
C -1.0741 -0.1860 1.2410
S -2.0947 -0.3960 2.6592
N 0.2285 -0.2015 1.5050
H 3.7904 -0.2668 2.4032
H 2.0792 -0.3409 2.7679
H 1.4124 0.2434 -1.6143
H -2.6736 0.4389 -3.5499
H -2.6490 -0.0109 -0.2328
H -3.2590 -0.3209 2.0066

C#CC/C(=N\O)c1cccs1

conformer,shape,ΔE (kJ/mol)
1,C2-C3-C4-N5 107°; C4-N5-O6-H15 180°; C3-C4-C7-C8 4°,0.00
2,C2-C3-C4-N5 95°; C4-N5-O6-H15 180°; C3-C4-C7-C8 -178°,7.36

18
C#CC/C(=N\O)c1cccs1 conformer 1, 0.00 kJ/mol
C 2.9824 0.6869 0.9070
C 1.8174 0.9647 1.0347
C 0.3995 1.2915 1.1799
C -0.4852 0.0897 0.9507
N -1.1047 -0.5419 1.8800
O -0.8556 -0.0085 3.1466
C -0.6760 -0.3963 -0.4096
C -0.0800 0.0771 -1.5520
C -0.4899 -0.6250 -2.7153
C -1.3860 -1.6152 -2.4295
S -1.7380 -1.7071 -0.7574
H 4.0088 0.4389 0.8008
H 0.1308 2.0641 0.4582
H 0.2126 1.6832 2.1759
H -1.3815 -0.5795 3.7105
H 0.6396 0.8815 -1.5542
H -0.1358 -0.4067 -3.7103
H -1.8586 -2.2972 -3.1158

18
C#CC/C(=N\O)c1cccs1 conformer 2, 7.36 kJ/mol
C 0.2049 -3.0494 -1.5472
C -0.1432 -1.9005 -1.6421
C -0.5556 -0.5005 -1.7352
C 0.2418 0.3761 -0.7982
N 1.2901 1.0260 -1.1523
O 1.6031 0.8135 -2.4985
C -0.1649 0.5099 0.5999
C 0.4094 1.2807 1.5819
C -0.2512 1.1617 2.8274
C -1.3150 0.3022 2.7764
S -1.5136 -0.3648 1.2187
H 0.5135 -4.0617 -1.4676
H -0.4189 -0.1451 -2.7535
H -1.6150 -0.4175 -1.4891
H 2.3880 1.3540 -2.6093
H 1.2698 1.9036 1.3968
H 0.0438 1.6877 3.7216
H -1.9870 0.0241 3.5701